Binding of pairs of molecules (calculated, gas phase, best geometry found, against the relaxed molecules far apart, ±0.1 kcal/mol)

pair: interaction energy (kcal/mol) | closest contact
c1cc[nH+]cc1 (pyridinium) with C[N+](=O)[O-] (nitromethane): -19.6 | H···O 1.81 Å
C[C@@H](Cl)[N+](=O)[O-] with C=C (ethylene): -3.2 | O···H 2.81 Å